**Bond lengths and angles, computed (gas phase, atoms numbered as in the SMILES, hydrogens last)**

C=C[C@@H](O)CC=O:

bond: length (Å)
- C1=C2: 1.330
- C2-C3: 1.496
- C3-O4: 1.412
- C3-C5: 1.526
- C5-C6: 1.501
- C6=O7: 1.210
- C1-H8: 1.079
- C1-H9: 1.080
- C2-H10: 1.084
- C3-H11: 1.097
- O4-H12: 0.962
- C5-H13: 1.094
- C5-H14: 1.094
- C6-H15: 1.103

angle: value (degrees)
- C1-C2-C3: 124.3
- C2-C3-O4: 109.5
- C2-C3-C5: 110.4
- O4-C3-C5: 110.6
- C3-C5-C6: 113.1
- C5-C6-O7: 124.0

Fc1cnccc1Cl:

bond: length (Å)
- F1-C2: 1.332
- C2:C3: 1.386
- C3:N4: 1.332
- N4:C5: 1.335
- C5:C6: 1.389
- C6:C7: 1.388
- C7-Cl8: 1.714
- C7:C2: 1.386
- C3-H9: 1.082
- C5-H10: 1.081
- C6-H11: 1.079

angle: value (degrees)
- F1-C2-C3: 119.7
- F1-C2-C7: 120.4
- C3-C2-C7: 119.9
- C2-C3-N4: 122.7
- C3-N4-C5: 117.4
- N4-C5-C6: 123.9
- C5-C6-C7: 118.5
- C6-C7-Cl8: 121.7
- C6-C7-C2: 117.7
- Cl8-C7-C2: 120.5

N/C=N\C(=O)Cc1ccco1:

bond: length (Å)
- N1-C2: 1.335
- C2=N3: 1.301
- N3-C4: 1.388
- C4=O5: 1.224
- C4-C6: 1.517
- C6-C7: 1.479
- C7:C8: 1.356
- C8:C9: 1.433
- C9:C10: 1.354
- C10:O11: 1.360
- O11:C7: 1.362
- N1-H12: 1.001
- N1-H13: 1.011
- C2-H14: 1.085
- C6-H15: 1.091
- C6-H16: 1.090
- C8-H17: 1.076
- C9-H18: 1.075
- C10-H19: 1.074

angle: value (degrees)
- N1-C2-N3: 128.4
- C2-N3-C4: 118.1
- N3-C4-O5: 126.4
- N3-C4-C6: 111.9
- O5-C4-C6: 121.6
- C4-C6-C7: 113.9
- C6-C7-C8: 133.6
- C6-C7-O11: 116.3
- C8-C7-O11: 110.1
- C7-C8-C9: 106.4
- C8-C9-C10: 105.9
- C9-C10-O11: 110.6
- C10-O11-C7: 106.9

C=C[C@@H](OC(=O)Cc1ccccc1)C(=O)OC:

bond: length (Å)
- C1=C2: 1.329
- C2-C3: 1.498
- C3-O4: 1.421
- O4-C5: 1.350
- C5=O6: 1.202
- C5-C7: 1.506
- C7-C8: 1.511
- C8:C9: 1.394
- C9:C10: 1.390
- C10:C11: 1.391
- C11:C12: 1.391
- C12:C13: 1.390
- C3-C14: 1.526
- C14=O15: 1.203
- C14-O16: 1.330
- O16-C17: 1.433
- C13:C8: 1.393
- C1-H18: 1.079
- C1-H19: 1.080
- C2-H20: 1.082
- C3-H21: 1.091
- C7-H22: 1.088
- C7-H23: 1.087
- C9-H24: 1.082
- C10-H25: 1.081
- C11-H26: 1.081
- C12-H27: 1.081
- C13-H28: 1.082
- C17-H29: 1.084
- C17-H30: 1.087
- C17-H31: 1.087

angle: value (degrees)
- C1-C2-C3: 124.7
- C2-C3-O4: 109.4
- C2-C3-C14: 109.2
- O4-C3-C14: 112.0
- C3-O4-C5: 114.5
- O4-C5-O6: 123.5
- O4-C5-C7: 111.0
- O6-C5-C7: 125.4
- C5-C7-C8: 108.2
- C7-C8-C9: 120.1
- C7-C8-C13: 120.6
- C9-C8-C13: 119.2
- C8-C9-C10: 120.4
- C9-C10-C11: 120.1

CC(C)(C)[C@@H]1C[C@H](CO)CC[C@H]1O:

bond: length (Å)
- C1-C2: 1.532
- C2-C3: 1.532
- C2-C4: 1.529
- C2-C5: 1.559
- C5-C6: 1.536
- C6-C7: 1.526
- C7-C8: 1.520
- C8-O9: 1.420
- C7-C10: 1.520
- C10-C11: 1.520
- C11-C12: 1.521
- C12-O13: 1.425
- C12-C5: 1.530
- C1-H14: 1.089
- C1-H15: 1.091
- C1-H16: 1.092
- C3-H17: 1.092
- C3-H18: 1.085
- C3-H19: 1.092
- C4-H20: 1.089
- C4-H21: 1.092
- C4-H22: 1.091
- C5-H23: 1.098
- C6-H24: 1.089
- C6-H25: 1.097
- C7-H26: 1.099
- C8-H27: 1.091
- C8-H28: 1.095
- O9-H29: 0.959
- C10-H30: 1.096
- C10-H31: 1.089
- C11-H32: 1.094
- C11-H33: 1.094
- C12-H34: 1.098
- O13-H35: 0.960

angle: value (degrees)
- C1-C2-C3: 106.6
- C1-C2-C4: 108.4
- C1-C2-C5: 110.6
- C3-C2-C4: 109.1
- C3-C2-C5: 110.4
- C4-C2-C5: 111.6
- C2-C5-C6: 113.0
- C2-C5-C12: 114.6
- C6-C5-C12: 107.3
- C5-C6-C7: 113.5
- C6-C7-C8: 110.0
- C6-C7-C10: 110.7
- C8-C7-C10: 111.9
- C7-C8-O9: 113.3

C=CN[C@@H](C=C)c1ccc(Cl)cc1:

bond: length (Å)
- C1=C2: 1.339
- C2-N3: 1.387
- N3-C4: 1.454
- C4-C5: 1.507
- C5=C6: 1.330
- C4-C7: 1.513
- C7:C8: 1.393
- C8:C9: 1.390
- C9:C10: 1.388
- C10-Cl11: 1.731
- C10:C12: 1.389
- C12:C13: 1.389
- C13:C7: 1.394
- C1-H14: 1.078
- C1-H15: 1.079
- C2-H16: 1.082
- N3-H17: 1.005
- C4-H18: 1.099
- C5-H19: 1.085
- C6-H20: 1.080
- C6-H21: 1.081
- C8-H22: 1.082
- C9-H23: 1.080
- C12-H24: 1.080
- C13-H25: 1.082

angle: value (degrees)
- C1-C2-N3: 126.7
- C2-N3-C4: 119.9
- N3-C4-C5: 112.9
- N3-C4-C7: 108.9
- C5-C4-C7: 111.1
- C4-C5-C6: 124.9
- C4-C7-C8: 120.3
- C4-C7-C13: 120.7
- C8-C7-C13: 118.9
- C7-C8-C9: 121.0
- C8-C9-C10: 119.0
- C9-C10-Cl11: 119.4
- C9-C10-C12: 121.1
- Cl11-C10-C12: 119.4